Bonds broken and formed (calculated, gas phase, 298.15 K, bond dissociation enthalpies in kJ/mol, ±1.9 kJ/mol)

C=C(C)C(N)=O + chlorine (ClCl) → NC(=O)Cl + C=C(C)Cl; broken C-C in C=C(C)C(N)=O 400.8, Cl-Cl in chlorine (ClCl) 242.0; formed C-Cl in NC(=O)Cl 353.2, C-Cl in C=C(C)Cl 393.3; ΔH 642.8 - 746.5 = -103.7 kJ/mol